Bond lengths and angles, computed (gas phase, atoms numbered as in the SMILES, hydrogens last)

C(=N/c1cccc2[nH]ccc12)/c1ccon1:

bond: length (Å)
C1=N2: 1.273
N2-C3: 1.411
C3:C4: 1.384
C4:C5: 1.406
C5:C6: 1.384
C6:C7: 1.397
C7:N8: 1.373
N8:C9: 1.378
C9:C10: 1.365
C10:C11: 1.433
C1-C12: 1.471
C12:C13: 1.427
C13:C14: 1.351
C14:O15: 1.345
O15:N16: 1.378
C11:C3: 1.404
N16:C12: 1.317
C11:C7: 1.410
C1-H17: 1.086
C4-H18: 1.081
C5-H19: 1.081
C6-H20: 1.081
N8-H21: 1.001
C9-H22: 1.076
C10-H23: 1.075
C13-H24: 1.073
C14-H25: 1.075

angle: value (degrees)
N2-C1-C12: 128.8
C1-N2-C3: 120.2
N2-C3-C4: 121.1
N2-C3-C11: 119.9
C4-C3-C11: 119.0
C3-C4-C5: 120.8
C4-C5-C6: 121.8
C5-C6-C7: 116.9
C6-C7-N8: 130.3
C6-C7-C11: 122.7
N8-C7-C11: 107.0
C7-N8-C9: 109.4
N8-C9-C10: 109.6
C9-C10-C11: 106.6

C(=N\c1cccc2[nH]ccc12)/c1ccon1:

bond: length (Å)
C1=N2: 1.276
N2-C3: 1.409
C3:C4: 1.386
C4:C5: 1.402
C5:C6: 1.383
C6:C7: 1.395
C7:N8: 1.373
N8:C9: 1.374
C9:C10: 1.366
C10:C11: 1.436
C1-C12: 1.458
C12:C13: 1.423
C13:C14: 1.350
C14:O15: 1.346
O15:N16: 1.384
C11:C3: 1.411
N16:C12: 1.314
C11:C7: 1.413
C1-H17: 1.090
C4-H18: 1.080
C5-H19: 1.081
C6-H20: 1.081
N8-H21: 1.001
C9-H22: 1.076
C10-H23: 1.075
C13-H24: 1.073
C14-H25: 1.075

angle: value (degrees)
N2-C1-C12: 119.8
C1-N2-C3: 118.3
N2-C3-C4: 117.8
N2-C3-C11: 123.4
C4-C3-C11: 118.8
C3-C4-C5: 121.4
C4-C5-C6: 121.3
C5-C6-C7: 117.1
C6-C7-N8: 129.6
C6-C7-C11: 123.1
N8-C7-C11: 107.4
C7-N8-C9: 109.3
N8-C9-C10: 109.6
C9-C10-C11: 106.9

CSCC[C@@H](Cl)[C@H]1CO1:

bond: length (Å)
C1-S2: 1.804
S2-C3: 1.813
C3-C4: 1.523
C4-C5: 1.516
C5-Cl6: 1.800
C5-C7: 1.496
C7-C8: 1.462
C8-O9: 1.430
O9-C7: 1.421
C1-H10: 1.088
C1-H11: 1.087
C1-H12: 1.087
C3-H13: 1.089
C3-H14: 1.089
C4-H15: 1.093
C4-H16: 1.093
C5-H17: 1.089
C7-H18: 1.085
C8-H19: 1.082
C8-H20: 1.083

angle: value (degrees)
C1-S2-C3: 101.1
S2-C3-C4: 113.9
C3-C4-C5: 114.4
C4-C5-Cl6: 110.2
C4-C5-C7: 112.0
Cl6-C5-C7: 108.6
C5-C7-C8: 119.5
C5-C7-O9: 116.4
C8-C7-O9: 59.5
C7-C8-O9: 58.8
C8-O9-C7: 61.7

CC(=O)O[C@@H]1CCC=C[C@H]1C1CC1:

bond: length (Å)
C1-C2: 1.500
C2=O3: 1.205
C2-O4: 1.344
O4-C5: 1.442
C5-C6: 1.515
C6-C7: 1.524
C7-C8: 1.501
C8=C9: 1.335
C9-C10: 1.508
C10-C11: 1.510
C11-C12: 1.500
C12-C13: 1.505
C10-C5: 1.520
C13-C11: 1.502
C1-H14: 1.084
C1-H15: 1.088
C1-H16: 1.088
C5-H17: 1.092
C6-H18: 1.093
C6-H19: 1.089
C7-H20: 1.091
C7-H21: 1.094
C8-H22: 1.083
C9-H23: 1.084
C10-H24: 1.097
C11-H25: 1.083
C12-H26: 1.079
C12-H27: 1.079
C13-H28: 1.079
C13-H29: 1.081

angle: value (degrees)
C1-C2-O3: 125.3
C1-C2-O4: 110.7
O3-C2-O4: 124.0
C2-O4-C5: 116.3
O4-C5-C6: 110.1
O4-C5-C10: 106.9
C6-C5-C10: 111.9
C5-C6-C7: 109.8
C6-C7-C8: 111.2
C7-C8-C9: 123.1
C8-C9-C10: 124.3
C9-C10-C11: 110.2
C9-C10-C5: 109.9
C11-C10-C5: 112.0

O=C(O)/C=C(\O)CS:

bond: length (Å)
O1=C2: 1.226
C2-O3: 1.341
C2-C4: 1.444
C4=C5: 1.355
C5-O6: 1.330
C5-C7: 1.489
C7-S8: 1.818
O3-H9: 0.966
C4-H10: 1.076
O6-H11: 0.985
C7-H12: 1.088
C7-H13: 1.086
S8-H14: 1.337

angle: value (degrees)
O1-C2-O3: 121.2
O1-C2-C4: 124.8
O3-C2-C4: 114.0
C2-C4-C5: 119.6
C4-C5-O6: 123.7
C4-C5-C7: 123.3
O6-C5-C7: 113.0
C5-C7-S8: 111.8